**Conformers, calculated (isolated molecules, atoms numbered as in the SMILES, hydrogens last, ±0.004 eV)**

CC(C)(C)c1cccnc1C(=O)Nc1n[nH]c(C(F)(F)F)n1

conformer: shape | relative energy (eV)
- 1: C1-C2-C5-C6 12°; N9-C10-C11-O12 155°; C10-C11-N13-C14 176°; C11-N13-C14-N15 13°; N16-C17-C18-F19 -122° | 0.000
- 2: C1-C2-C5-C6 131°; N9-C10-C11-O12 150°; C10-C11-N13-C14 175°; C11-N13-C14-N15 16°; N16-C17-C18-F19 123° | 0.001
- 3: C1-C2-C5-C6 0°; N9-C10-C11-O12 -178°; C10-C11-N13-C14 179°; C11-N13-C14-N15 -2°; N16-C17-C18-F19 -8° | 0.006
- 4: C1-C2-C5-C6 16°; N9-C10-C11-O12 111°; C10-C11-N13-C14 -6°; C11-N13-C14-N15 151°; N16-C17-C18-F19 124° | 0.030
- 5: C1-C2-C5-C6 -132°; N9-C10-C11-O12 -145°; C10-C11-N13-C14 -175°; C11-N13-C14-N15 144°; N16-C17-C18-F19 126° | 0.039

FC/C=C/c1cccs1

- 1: F1-C2-C3-C4 120°; C3-C4-C5-C6 177° | 0.000
- 2: F1-C2-C3-C4 121°; C3-C4-C5-C6 4° | 0.048

FC/C=C\c1cccs1

- 1: F1-C2-C3-C4 175°; C3-C4-C5-C6 -176° | 0.000
- 2: F1-C2-C3-C4 87°; C3-C4-C5-C6 -31° | 0.005
- 3: F1-C2-C3-C4 83°; C3-C4-C5-C6 165° | 0.035

COC(=O)[C@@H](C)C#N

- 1: C1-O2-C3-O4 -3°; O2-C3-C5-C6 170° | 0.000
- 2: C1-O2-C3-O4 1°; O2-C3-C5-C6 -88° | 0.017
- 3: C1-O2-C3-O4 1°; O2-C3-C5-C6 80° | 0.034
- 4: C1-O2-C3-O4 176°; O2-C3-C5-C6 169° | 0.335